Enthalpies of homolysis, computed (isolated molecules, 298.15 K, some bonds left out, ±0.03 eV):

COC(=O)C=NC(=O)Cc1ccc(F)cc1:

bond: radicals formed | enthalpy of homolysis (eV)
C-F: COC(=O)C=NC(=O)Cc1cc[c]cc1 + fluorine atom, [F] | 5.497
C-H: COC(=O)C=NC(=O)Cc1c[c]c(F)cc1 + hydrogen atom, [H] | 4.987
C-H: COC(=O)C=NC(=O)Cc1[c]cc(F)cc1 + hydrogen atom, [H] | 4.897
C-H: [CH2]OC(=O)C=NC(=O)Cc1ccc(F)cc1 + hydrogen atom, [H] | 4.335
C-C: [CH2]C(=O)N=CC(=O)OC + Fc1cc[c]cc1 | 4.308
C-H: COC(=O)[C]=NC(=O)Cc1ccc(F)cc1 + hydrogen atom, [H] | 4.284
C-C: CO[C]=O + [CH]=NC(=O)Cc1ccc(F)cc1 | 3.942
C-H: COC(=O)C=NC(=O)[CH]c1ccc(F)cc1 + hydrogen atom, [H] | 3.651
C-N: COC(=O)C=[N] + O=[C]Cc1ccc(F)cc1 | 3.349
C-C: COC(=O)C=N[C]=O + [CH2]c1ccc(F)cc1 | 2.132

Cc1ccc2ccc(C#N)cc2n1:

C-C: Cc1ccc2cc[c]cc2n1 + [C]#N | 5.784
C-H: Cc1ccc2ccc(C#N)[c]c2n1 + hydrogen atom, [H] | 5.060
C-H: Cc1ccc2c[c]c(C#N)cc2n1 + hydrogen atom, [H] | 4.983
C-H: Cc1ccc2[c]cc(C#N)cc2n1 + hydrogen atom, [H] | 4.914
C-H: Cc1[c]cc2ccc(C#N)cc2n1 + hydrogen atom, [H] | 4.896
C-H: Cc1c[c]c2ccc(C#N)cc2n1 + hydrogen atom, [H] | 4.885
C-C: methyl radical, [CH3] + N#Cc1ccc2cc[c]nc2c1 | 4.336
C-H: [CH2]c1ccc2ccc(C#N)cc2n1 + hydrogen atom, [H] | 3.945

CN(C)CC=CBr:

C-H: CN(C)CC=[C]Br + hydrogen atom, [H] | 4.704
C-H: CN(C)C[C]=CBr + hydrogen atom, [H] | 4.619
C-H: [CH2]N(C)CC=CBr + hydrogen atom, [H] | 4.031
C-C: [CH2]N(C)C + [CH]=CBr | 3.996
C-H: CN(C)[CH]C=CBr + hydrogen atom, [H] | 3.522
C-Br: [CH]=CCN(C)C + bromine atom, [Br] | 3.501
C-N: methyl radical, [CH3] + C[N]CC=CBr | 3.414
C-N: C[N]C + [CH2]C=CBr | 2.769

O=[N+]([O-])c1ccc([SiH2]OCC2CO2)cc1:

O-Si: O=[N+]([O-])c1ccc([SiH2])cc1 + [O]CC1CO1 | 5.031
C-H: O=[N+]([O-])c1[c]cc([SiH2]OCC2CO2)cc1 + hydrogen atom, [H] | 4.991
C-H: O=[N+]([O-])c1c[c]c([SiH2]OCC2CO2)cc1 + hydrogen atom, [H] | 4.898
C-H: O=[N+]([O-])c1ccc([SiH2]OCC2[CH]O2)cc1 + hydrogen atom, [H] | 4.536
C-Si: O=[N+]([O-])c1cc[c]cc1 + [SiH2]OCC1CO1 | 4.520
C-H: O=[N+]([O-])c1ccc([SiH2]OC[C]2CO2)cc1 + hydrogen atom, [H] | 4.489
C-O: [O][SiH2]c1ccc([N+](=O)[O-])cc1 + [CH2]C1CO1 | 4.165
C-C: [CH2]O[SiH2]c1ccc([N+](=O)[O-])cc1 + [CH]1CO1 | 4.144
Si-H: O=[N+]([O-])c1ccc([SiH]OCC2CO2)cc1 + hydrogen atom, [H] | 4.075
C-H: O=[N+]([O-])c1ccc([SiH2]O[CH]C2CO2)cc1 + hydrogen atom, [H] | 4.067
C-N: O=[N+][O-] + [c]1ccc([SiH2]OCC2CO2)cc1 | 3.191

O=C(NCc1ccccc1)OCO:

C-H: O=C(NCc1cc[c]cc1)OCO + hydrogen atom, [H] | 4.894
C-H: O=C(NCc1[c]cccc1)OCO + hydrogen atom, [H] | 4.886
C-H: O=C(NCc1c[c]ccc1)OCO + hydrogen atom, [H] | 4.884
N-H: O=C([N]Cc1ccccc1)OCO + hydrogen atom, [H] | 4.719
O-H: [O]COC(=O)NCc1ccccc1 + hydrogen atom, [H] | 4.661
C-N: O=[C]OCO + [NH]Cc1ccccc1 | 4.508
C-O: [CH2]OC(=O)NCc1ccccc1 + hydroxyl radical, [OH] | 4.395
C-O: O=[C]NCc1ccccc1 + [O]CO | 4.311
C-H: O=C(NCc1ccccc1)O[CH]O + hydrogen atom, [H] | 4.276
C-C: [CH2]NC(=O)OCO + phenyl radical, [c]1ccccc1 | 4.190
C-O: [O]C(=O)NCc1ccccc1 + [CH2]O | 4.075
C-N: [NH]C(=O)OCO + benzyl radical, [CH2]c1ccccc1 | 3.690
C-H: O=C(N[CH]c1ccccc1)OCO + hydrogen atom, [H] | 3.591

Cc1ccc(COC(=S)CC(F)F)cc1:

C-F: Cc1ccc(COC(=S)C[CH]F)cc1 + fluorine atom, [F] | 5.241
C-H: Cc1c[c]c(COC(=S)CC(F)F)cc1 + hydrogen atom, [H] | 4.895
C-H: Cc1[c]cc(COC(=S)CC(F)F)cc1 + hydrogen atom, [H] | 4.894
C-C: methyl radical, [CH3] + FC(F)CC(=S)OCc1cc[c]cc1 | 4.495
C-C: Cc1cc[c]cc1 + [CH2]OC(=S)CC(F)F | 4.449
C-H: Cc1ccc(COC(=S)C[C](F)F)cc1 + hydrogen atom, [H] | 4.444
C-O: Cc1ccc(C[O])cc1 + FC(F)C[C]=S | 4.154
C-H: Cc1ccc(COC(=S)[CH]C(F)F)cc1 + hydrogen atom, [H] | 3.989
C-C: Cc1ccc(CO[C]=S)cc1 + [CH2]C(F)F | 3.903
C-H: [CH2]c1ccc(COC(=S)CC(F)F)cc1 + hydrogen atom, [H] | 3.884
C-H: Cc1ccc([CH]OC(=S)CC(F)F)cc1 + hydrogen atom, [H] | 3.837
C-C: [CH2]C(=S)OCc1ccc(C)cc1 + F[CH]F | 3.645
C-O: [CH2]c1ccc(C)cc1 + [O]C(=S)CC(F)F | 2.300